Conformers, computed (isolated molecules, atoms numbered as in the SMILES, hydrogens last, machine-learned potential, ±0.4 kJ/mol)

CCO[C@@H]1CS[C@H]2[C@@H](C1)C[C@@H]1[C@H](N)[C@@H](C(N)=O)[C@H](Br)[C@H]12:

| conformer | shape | energy above the lowest (kJ/mol) |
| --- | --- | --- |
| 1 | C1-C2-O3-C4 178°; C2-O3-C4-C5 -78°; C11-C12-N13-H37 72°; C12-C14-C15-N16 -173°; C14-C15-N16-H40 -171° | 0.0 |
| 2 | C1-C2-O3-C4 -177°; C2-O3-C4-C5 -155°; C11-C12-N13-H37 -170°; C12-C14-C15-N16 -169°; C14-C15-N16-H40 -169° | 0.7 |
| 3 | C1-C2-O3-C4 -174°; C2-O3-C4-C5 -68°; C11-C12-N13-H37 66°; C12-C14-C15-N16 -72°; C14-C15-N16-H40 170° | 3.7 |
| 4 | C1-C2-O3-C4 170°; C2-O3-C4-C5 -165°; C11-C12-N13-H37 66°; C12-C14-C15-N16 -73°; C14-C15-N16-H40 169° | 5.4 |
| 5 | C1-C2-O3-C4 -179°; C2-O3-C4-C5 -156°; C11-C12-N13-H37 -69°; C12-C14-C15-N16 -173°; C14-C15-N16-H40 -172° | 6.0 |

c1ccc2c(c1)CC[C@@H]2Cc1ccncc1:

| conformer | shape | energy above the lowest (kJ/mol) |
| --- | --- | --- |
| 1 | C8-C9-C10-C11 -52°; C9-C10-C11-C12 99° | 0.0 |
| 2 | C8-C9-C10-C11 -178°; C9-C10-C11-C12 99° | 1.6 |
| 3 | C8-C9-C10-C11 63°; C9-C10-C11-C12 74° | 2.9 |
| 4 | C8-C9-C10-C11 170°; C9-C10-C11-C12 125° | 5.7 |
| 5 | C8-C9-C10-C11 -49°; C9-C10-C11-C12 104° | 6.5 |

C=C[C@@H]1SC[C@@H](C(C)=O)CC[C@H]1Oc1cc(N(C)C)nnn1:

| conformer | shape | energy above the lowest (kJ/mol) |
| --- | --- | --- |
| 1 | C1-C2-C3-S4 108°; C5-C6-C7-C8 -59°; C11-C12-O13-C14 -90°; C12-O13-C14-C15 178°; C15-C16-N17-C18 -167° | 0.0 |
| 2 | C1-C2-C3-S4 18°; C5-C6-C7-C8 -149°; C11-C12-O13-C14 -156°; C12-O13-C14-C15 -179°; C15-C16-N17-C18 -169° | 4.6 |
| 3 | C1-C2-C3-S4 -113°; C5-C6-C7-C8 84°; C11-C12-O13-C14 -83°; C12-O13-C14-C15 -178°; C15-C16-N17-C18 -7° | 5.8 |
| 4 | C1-C2-C3-S4 110°; C5-C6-C7-C8 -53°; C11-C12-O13-C14 69°; C12-O13-C14-C15 179°; C15-C16-N17-C18 166° | 7.9 |

C=C[C@@H]1SC[C@H](C(C)=O)CC[C@H]1Oc1cc(N(C)C)nnn1:

| conformer | shape | energy above the lowest (kJ/mol) |
| --- | --- | --- |
| 1 | C1-C2-C3-S4 -118°; C5-C6-C7-C8 154°; C11-C12-O13-C14 -79°; C12-O13-C14-C15 -177°; C15-C16-N17-C18 8° | 0.0 |
| 2 | C1-C2-C3-S4 -117°; C5-C6-C7-C8 154°; C11-C12-O13-C14 -79°; C12-O13-C14-C15 -176°; C15-C16-N17-C18 9° | 0.0 |
| 3 | C1-C2-C3-S4 -123°; C5-C6-C7-C8 34°; C11-C12-O13-C14 -84°; C12-O13-C14-C15 179°; C15-C16-N17-C18 -9° | 2.6 |
| 4 | C1-C2-C3-S4 -117°; C5-C6-C7-C8 -74°; C11-C12-O13-C14 -79°; C12-O13-C14-C15 -180°; C15-C16-N17-C18 -168° | 4.7 |
| 5 | C1-C2-C3-S4 97°; C5-C6-C7-C8 151°; C11-C12-O13-C14 -91°; C12-O13-C14-C15 -175°; C15-C16-N17-C18 8° | 9.3 |

COC(=O)C(=O)C(F)(F)F:

| conformer | shape | energy above the lowest (kJ/mol) |
| --- | --- | --- |
| 1 | C1-O2-C3-O4 0°; O2-C3-C5-O6 3°; C3-C5-C7-F8 178° | 0.0 |
| 2 | C1-O2-C3-O4 0°; O2-C3-C5-O6 167°; C3-C5-C7-F8 66° | 3.3 |
| 3 | C1-O2-C3-O4 -174°; O2-C3-C5-O6 49°; C3-C5-C7-F8 43° | 27.9 |

COc1ccc([C@@H]2COCO2)cc1:

| conformer | shape | energy above the lowest (kJ/mol) |
| --- | --- | --- |
| 1 | C1-O2-C3-C4 -180°; C5-C6-C7-C8 74° | 0.0 |
| 2 | C1-O2-C3-C4 0°; C5-C6-C7-C8 81° | 0.3 |
| 3 | C1-O2-C3-C4 1°; C5-C6-C7-C8 77° | 1.0 |
| 4 | C1-O2-C3-C4 -179°; C5-C6-C7-C8 -158° | 3.8 |
| 5 | C1-O2-C3-C4 -179°; C5-C6-C7-C8 124° | 5.7 |